Calculated positions (Å), a molecule relaxed and distorted. Atoms in the order of the SMILES, hydrogens last

O=[N+]([O-])/C=C\c1ccc(Cl)cc1

Relaxed:
| atom | x (Å) | y (Å) | z (Å) |
| --- | --- | --- | --- |
| O1 | 2.169 | -0.123 | -1.654 |
| N2 | 2.917 | -0.326 | -0.711 |
| O3 | 4.122 | -0.096 | -0.704 |
| C4 | 2.392 | -0.917 | 0.508 |
| C5 | 1.122 | -0.879 | 0.922 |
| C6 | -0.083 | -0.230 | 0.396 |
| C7 | -0.081 | 0.998 | -0.272 |
| C8 | -1.270 | 1.572 | -0.697 |
| C9 | -2.471 | 0.912 | -0.464 |
| Cl10 | -3.949 | 1.623 | -1.005 |
| C11 | -2.502 | -0.301 | 0.208 |
| C12 | -1.308 | -0.854 | 0.648 |
| H13 | 3.174 | -1.399 | 1.069 |
| H14 | 0.963 | -1.436 | 1.839 |
| H15 | 0.845 | 1.518 | -0.456 |
| H16 | -1.271 | 2.523 | -1.207 |
| H17 | -3.445 | -0.794 | 0.392 |
| H18 | -1.326 | -1.791 | 1.188 |

984.2 kJ/mol higher:
| atom | x (Å) | y (Å) | z (Å) |
| --- | --- | --- | --- |
| O1 | 2.185 | -0.072 | -1.766 |
| N2 | 2.804 | -0.391 | -0.591 |
| O3 | 4.113 | -0.130 | -0.600 |
| C4 | 2.418 | -1.043 | 0.517 |
| C5 | 1.007 | -0.942 | 1.000 |
| C6 | 0.073 | -0.195 | 0.385 |
| C7 | -0.130 | 1.017 | -0.292 |
| C8 | -1.129 | 1.553 | -0.596 |
| C9 | -2.391 | 0.722 | -0.477 |
| Cl10 | -3.971 | 1.694 | -0.852 |
| C11 | -2.529 | -0.217 | 0.415 |
| C12 | -1.281 | -1.060 | 0.613 |
| H13 | 3.149 | -1.302 | 1.052 |
| H14 | 0.934 | -1.558 | 2.069 |
| H15 | 0.987 | 1.607 | -0.498 |
| H16 | -1.289 | 2.582 | -1.150 |
| H17 | -3.318 | -0.635 | 0.249 |
| H18 | -1.349 | -1.775 | 1.052 |